Bond dissociation enthalpies (computed, gas phase, 298.15 K, some bonds left out, ±0.5 kcal/mol)

**OCN(O)c1nnno1**

| bond | radicals formed | bond dissociation enthalpy (kcal/mol) |
| --- | --- | --- |
| O-H | [O]CN(O)c1nnno1 + hydrogen atom, [H] | 107.3 |
| C-H | O[CH]N(O)c1nnno1 + hydrogen atom, [H] | 95.5 |
| C-O | hydroxyl radical, [OH] + [CH2]N(O)c1nnno1 | 92.7 |
| O-H | [O]N(CO)c1nnno1 + hydrogen atom, [H] | 78.2 |
| C-N | [CH2]O + O[N]c1nnno1 | 70.2 |
| N-O | OC[N]c1nnno1 + hydroxyl radical, [OH] | 57.4 |

**OCNC1NCCO1**

| bond | radicals formed | bond dissociation enthalpy (kcal/mol) |
| --- | --- | --- |
| O-H | [O]CNC1NCCO1 + hydrogen atom, [H] | 108.3 |
| N-H | OC[N]C1NCCO1 + hydrogen atom, [H] | 101.5 |
| C-H | OCNC1N[CH]CO1 + hydrogen atom, [H] | 96.0 |
| C-H | OCNC1NC[CH]O1 + hydrogen atom, [H] | 95.4 |
| N-H | OCNC1[N]CCO1 + hydrogen atom, [H] | 95.0 |
| C-H | O[CH]NC1NCCO1 + hydrogen atom, [H] | 94.8 |
| C-H | OCN[C]1NCCO1 + hydrogen atom, [H] | 94.7 |
| C-O | hydroxyl radical, [OH] + [CH2]NC1NCCO1 | 93.2 |
| C-N | [CH2]O + [NH]C1NCCO1 | 89.1 |
| C-N | [NH]CO + [CH]1NCCO1 | 87.1 |

**OCNCc1cnno1**

| bond | radicals formed | bond dissociation enthalpy (kcal/mol) |
| --- | --- | --- |
| C-H | OCNCc1[c]nno1 + hydrogen atom, [H] | 122.0 |
| O-H | [O]CNCc1cnno1 + hydrogen atom, [H] | 105.5 |
| N-H | OC[N]Cc1cnno1 + hydrogen atom, [H] | 96.8 |
| C-H | O[CH]NCc1cnno1 + hydrogen atom, [H] | 95.0 |
| C-O | hydroxyl radical, [OH] + [CH2]NCc1cnno1 | 92.2 |
| C-N | [CH2]O + [NH]Cc1cnno1 | 84.9 |
| C-H | OCN[CH]c1cnno1 + hydrogen atom, [H] | 78.7 |
| C-N | [NH]CO + [CH2]c1cnno1 | 71.2 |

**OCNc1cnco1**

| bond | radicals formed | bond dissociation enthalpy (kcal/mol) |
| --- | --- | --- |
| C-H | OCNc1[c]nco1 + hydrogen atom, [H] | 119.4 |
| C-H | OCNc1cn[c]o1 + hydrogen atom, [H] | 118.8 |
| C-N | [NH]CO + [c]1cnco1 | 109.7 |
| O-H | [O]CNc1cnco1 + hydrogen atom, [H] | 106.3 |
| C-H | O[CH]Nc1cnco1 + hydrogen atom, [H] | 96.2 |
| C-O | hydroxyl radical, [OH] + [CH2]Nc1cnco1 | 91.7 |
| N-H | OC[N]c1cnco1 + hydrogen atom, [H] | 81.5 |
| C-N | [CH2]O + [NH]c1cnco1 | 65.4 |